## Computed acidities of O=C(O)CNS(=O)(=O)CO (isolated molecules, 298.15 K, ±0.02 eV)

ion formed: atom; deprotonation enthalpy (eV)
O=C([O-])CNS(=O)(=O)CO: O; 13.605
O=C(O)C[N-]S(=O)(=O)CO: N; 14.071
O=C(O)[CH-]NS(=O)(=O)CO: C; 14.507
O=C(O)CNS(=O)(=O)[CH-]O: C; 15.368